# Weakest bonds of unstable molecules (calculated, gas phase, 298.15 K, from a machine-learned potential, ±2 kJ/mol)

molecule,weakest bond,bond dissociation enthalpy (kJ/mol)
COC(=O)CCC(C)N[N+](=O)[O-],N-N,215.4
O=C(O)CCCO[N+](=O)[O-],N-O,172.1
Cc1ccc(C(=O)OO)o1,O-O,190.8